Calculated deprotonation enthalpies (isolated molecules, 298.15 K, ±0.6 kcal/mol):

Nc1ccc(F)cc1NO

ion formed	atom	deprotonation enthalpy (kcal/mol)
Nc1ccc(F)cc1[N-]O	N	351.1
[NH-]c1ccc(F)cc1NO	N	353.6
Nc1ccc(F)cc1N[O-]	O	356.0

C=CC(OC(=O)C[N+](=O)[O-])c1ccc(F)cc1

ion formed	atom	deprotonation enthalpy (kcal/mol)
C=CC(OC(=O)[CH-][N+](=O)[O-])c1ccc(F)cc1	C	331.9